Tautomers, calculated (gas phase, 298.15 K, ±0.019 eV)

{"tautomer_a": "CC(C)(C)CC=CC(=N)O", "tautomer_b": "CC(C)(C)CC=CC(N)=O", "delta_h_a_to_b_ev": -0.465, "delta_g_a_to_b_ev": -0.521, "b_at_equilibrium": ">99"}
{"tautomer_a": "N=C(O)C1(Cl)CCCC1", "tautomer_b": "NC(=O)C1(Cl)CCCC1", "delta_h_a_to_b_ev": -0.561, "delta_g_a_to_b_ev": -0.577, "b_at_equilibrium": ">99"}
{"tautomer_a": "C=Cc1c[nH]cn1", "tautomer_b": "C=Cc1cnc[nH]1", "delta_h_a_to_b_ev": 0.011, "delta_g_a_to_b_ev": 0.003, "b_at_equilibrium": 47}
{"tautomer_a": "CC=C1C=NC=N1", "tautomer_b": "C=Cc1cnc[nH]1", "delta_h_a_to_b_ev": -0.448, "delta_g_a_to_b_ev": -0.442, "b_at_equilibrium": ">99"}
{"tautomer_a": "C=C(O)Nc1cccc(CCO)c1", "tautomer_b": "CC(=O)Nc1cccc(CCO)c1", "delta_h_a_to_b_ev": -1.052, "delta_g_a_to_b_ev": -1.080, "b_at_equilibrium": ">99"}
{"tautomer_a": "CC(O)=Nc1cccc(CCO)c1", "tautomer_b": "CC(=O)Nc1cccc(CCO)c1", "delta_h_a_to_b_ev": -0.434, "delta_g_a_to_b_ev": -0.453, "b_at_equilibrium": ">99"}
{"tautomer_a": "C=C(O)Nc1cnc(CO)nc1", "tautomer_b": "CC(=O)Nc1cnc(CO)nc1", "delta_h_a_to_b_ev": -1.044, "delta_g_a_to_b_ev": -1.070, "b_at_equilibrium": ">99"}
{"tautomer_a": "Cc1cnc(=N)[nH]c1", "tautomer_b": "Cc1cnc(N)nc1", "delta_h_a_to_b_ev": -0.754, "delta_g_a_to_b_ev": -0.763, "b_at_equilibrium": ">99"}